Computed conformers of C=C[C@@H]1C[C@@H](C(=O)C(=O)O[C@H](CO)OC)[C@H]2CC[C@]12C (gas phase, atoms numbered as in the SMILES, hydrogens last, ±0.4 kJ/mol)

conformer	shape	relative energy (kJ/mol)
1	C1-C2-C3-C4 12°; C4-C5-C6-O7 -14°; C5-C6-C8-O9 45°; C6-C8-O10-C11 -179°; C8-O10-C11-C12 -80°	0.00
2	C1-C2-C3-C4 11°; C4-C5-C6-O7 -12°; C5-C6-C8-O9 44°; C6-C8-O10-C11 -174°; C8-O10-C11-C12 -88°	2.38
3	C1-C2-C3-C4 12°; C4-C5-C6-O7 -18°; C5-C6-C8-O9 42°; C6-C8-O10-C11 175°; C8-O10-C11-C12 -139°	6.79
4	C1-C2-C3-C4 -122°; C4-C5-C6-O7 -18°; C5-C6-C8-O9 43°; C6-C8-O10-C11 177°; C8-O10-C11-C12 -138°	8.05